Calculated bond strengths (isolated molecules, 298.15 K, machine-learned potential, ±1.8 kJ/mol)

ClC1C=CC=C1:

bond: radicals formed; bond dissociation enthalpy (kJ/mol)
- C-Cl: chlorine atom, [Cl] + [CH]1C=CC=C1; 266
- C-H: Cl[C]1C=CC=C1 + hydrogen atom, [H]; 322
- C-H: ClC1[C]=CC=C1 + hydrogen atom, [H]; 492
- C-H: ClC1C=[C]C=C1 + hydrogen atom, [H]; 484

NCOCC(F)(F)F:

- C-N: amino radical, [NH2] + [CH2]OCC(F)(F)F; 374
- C-O: [CH2]N + [O]CC(F)(F)F; 355
- C-O: NC[O] + [CH2]C(F)(F)F; 355
- C-C: [CH2]OCN + F[C](F)F; 394
- C-F: NCOC[C](F)F + fluorine atom, [F]; 532
- N-H: [NH]COCC(F)(F)F + hydrogen atom, [H]; 427
- C-H: N[CH]OCC(F)(F)F + hydrogen atom, [H]; 399
- C-H: NCO[CH]C(F)(F)F + hydrogen atom, [H]; 400

SC1CS1:

- C-S: sulfanyl radical, [SH] + [CH]1CS1; 315
- S-H: [S]C1CS1 + hydrogen atom, [H]; 350
- C-H: S[C]1CS1 + hydrogen atom, [H]; 402
- C-H: SC1[CH]S1 + hydrogen atom, [H]; 417